## Bonds broken and formed (calculated, isolated molecules, 298.15 K, bond dissociation enthalpies in kJ/mol, machine-learned potential, ±2 kJ/mol)

O=C(O)c1csnn1 + chlorine, ClCl → O=C(O)c1nnsc1Cl + hydrogen chloride, Cl; broken C-H in O=C(O)c1csnn1 506, Cl-Cl in chlorine, ClCl 242; formed C-Cl in O=C(O)c1nnsc1Cl 405, H-Cl in hydrogen chloride, Cl 431; ΔH 748 - 836 = -88 kJ/mol

O=C(CS)c1cccc(O)c1 + chlorine, ClCl → Oc1cccc(Cl)c1 + O=C(Cl)CS; broken C-C in O=C(CS)c1cccc(O)c1 411, Cl-Cl in chlorine, ClCl 242; formed C-Cl in Oc1cccc(Cl)c1 405, C-Cl in O=C(Cl)CS 347; ΔH 653 - 752 = -99 kJ/mol

CCC1CS1 + hydrogen chloride, Cl → ClCCC1CS1 + hydrogen, [H][H]; broken C-H in CCC1CS1 426, Cl-H in hydrogen chloride, Cl 431; formed C-Cl in ClCCC1CS1 357, H-H in hydrogen, [H][H] 435; ΔH 857 - 792 = 65 kJ/mol